Computed enthalpies of isomers (isolated molecules, 298.15 K):

C8H11NO (±0.5 kcal/mol)

| isomer | enthalpy above the lowest of these (kcal/mol) |
| --- | --- |
| CC(C)C(=C=O)CCC#N | 0.0 |
| C#CC[C@@H](C#N)CCOC | 33.9 |
| C=CCC(=C)/C=C\C(N)=O | 3.8 |
| CN(C)[C@@H]1C=CC=CC1=O | 9.4 |
| C(=C\C1CC1)/C=N/[C@@H]1CO1 | 45.4 |
| CO[C@@H]1CCC=C[C@H]1C#N | 1.7 |

C10H16N4OS (±0.3 kcal/mol)

| isomer | enthalpy above the lowest of these (kcal/mol) |
| --- | --- |
| N#C[C@@]1(C(=O)N[C@@H]2CCCCS2)CCNN1 | 0.4 |
| N#C[C@@]1(C(=O)N[C@H]2CCCCS2)CCNN1 | 0.0 |

C16H10N4S (±0.9 kcal/mol)

| isomer | enthalpy above the lowest of these (kcal/mol) |
| --- | --- |
| c1cc(Sc2ncncn2)c2c(c1)cnc1ccccc12 | 0.0 |
| c1cnc2ccc(Sc3cc4cccnc4nn3)cc2c1 | 28.0 |